Acidities of CCC1C(F)N1B(O)O (computed, isolated molecules, 298.15 K, ±0.5 kcal/mol)

ion formed	atom	deprotonation enthalpy (kcal/mol)
CCC1C(F)N1B([O-])O	O	351.0